Deprotonation enthalpies of CCc1nc2ccc(S)cc2[nH]1, computed (isolated molecules, 298.15 K, machine-learned potential, ±2 kJ/mol):

ion formed: atom | deprotonation enthalpy (kJ/mol)
CCc1nc2ccc(S)cc2[n-]1: N | 1407.2
CCc1nc2ccc([S-])cc2[nH]1: S | 1422.9